**Computed bond strengths (isolated molecules, 298.15 K, from a machine-learned potential, ±0.5 kcal/mol)**

**N#CCS(=O)(=O)O**

bond  radicals formed                          bond dissociation enthalpy (kcal/mol)
C-C   [C]#N + [CH2]S(=O)(=O)O                  116.9
C-S   [CH2]C#N + O=[S](=O)O                    65.2
O-S   N#CC[S](=O)=O + hydroxyl radical ([OH])  91.4
C-H   N#C[CH]S(=O)(=O)O + hydrogen atom ([H])  97.2
O-H   N#CCS([O])(=O)=O + hydrogen atom ([H])   110.4

**NC(=O)CS(=O)(=O)O**

bond  radicals formed                             bond dissociation enthalpy (kcal/mol)
C-N   amino radical ([NH2]) + O=[C]CS(=O)(=O)O    103.9
C-C   N[C]=O + [CH2]S(=O)(=O)O                    91.7
C-S   [CH2]C(N)=O + O=[S](=O)O                    76.8
O-S   NC(=O)C[S](=O)=O + hydroxyl radical ([OH])  93.3
N-H   [NH]C(=O)CS(=O)(=O)O + hydrogen atom ([H])  115.9
C-H   NC(=O)[CH]S(=O)(=O)O + hydrogen atom ([H])  99.5
O-H   NC(=O)CS([O])(=O)=O + hydrogen atom ([H])   112.5

**NCS(=O)(=O)O**

bond  radicals formed                          bond dissociation enthalpy (kcal/mol)
C-N   amino radical ([NH2]) + [CH2]S(=O)(=O)O  90.2
C-S   [CH2]N + O=[S](=O)O                      72.9
O-S   NC[S](=O)=O + hydroxyl radical ([OH])    87.6
N-H   [NH]CS(=O)(=O)O + hydrogen atom ([H])    103.7
C-H   N[CH]S(=O)(=O)O + hydrogen atom ([H])    91.0
O-H   NCS([O])(=O)=O + hydrogen atom ([H])     108.2

**O=S(=O)(O)CB(O)O**

bond  radicals formed                            bond dissociation enthalpy (kcal/mol)
O-S   O=[S](=O)CB(O)O + hydroxyl radical ([OH])  90.6
C-S   O=[S](=O)O + [CH2]B(O)O                    79.2
C-B   [CH2]S(=O)(=O)O + O[B]O                    111.5
B-O   O=S(=O)(O)C[B]O + hydroxyl radical ([OH])  153.9
O-H   [O]S(=O)(=O)CB(O)O + hydrogen atom ([H])   109.3
C-H   O=S(=O)(O)[CH]B(O)O + hydrogen atom ([H])  99.3
O-H   [O]B(O)CS(=O)(=O)O + hydrogen atom ([H])   117.6

**O=S(=O)(O)CBr**

bond  radicals formed                         bond dissociation enthalpy (kcal/mol)
O-S   O=[S](=O)CBr + hydroxyl radical ([OH])  91.3
C-S   O=[S](=O)O + [CH2]Br                    73.1
C-Br  [CH2]S(=O)(=O)O + bromine atom ([Br])   68.4
O-H   [O]S(=O)(=O)CBr + hydrogen atom ([H])   109.9
C-H   O=S(=O)(O)[CH]Br + hydrogen atom ([H])  99.5

**O=S(=O)(O)CC(F)(F)F**

bond  radicals formed                               bond dissociation enthalpy (kcal/mol)
O-S   O=[S](=O)CC(F)(F)F + hydroxyl radical ([OH])  91.2
C-S   O=[S](=O)O + [CH2]C(F)(F)F                    74.1
C-C   [CH2]S(=O)(=O)O + F[C](F)F                    96.6
C-F   O=S(=O)(O)C[C](F)F + fluorine atom ([F])      124.8
O-H   [O]S(=O)(=O)CC(F)(F)F + hydrogen atom ([H])   110.1
C-H   O=S(=O)(O)[CH]C(F)(F)F + hydrogen atom ([H])  104.8

**O=S(=O)(O)CC1CC1**

bond  radicals formed                            bond dissociation enthalpy (kcal/mol)
O-S   O=[S](=O)CC1CC1 + hydroxyl radical ([OH])  90.0
C-S   O=[S](=O)O + [CH2]C1CC1                    76.9
C-C   [CH2]S(=O)(=O)O + [CH]1CC1                 102.7
O-H   [O]S(=O)(=O)CC1CC1 + hydrogen atom ([H])   108.3
C-H   O=S(=O)(O)[CH]C1CC1 + hydrogen atom ([H])  98.2
C-H   O=S(=O)(O)C[C]1CC1 + hydrogen atom ([H])   107.8
C-H   O=S(=O)(O)CC1[CH]C1 + hydrogen atom ([H])  109.3

**O=S(=O)(O)CC1CCC1**

bond  radicals formed                             bond dissociation enthalpy (kcal/mol)
O-S   O=[S](=O)CC1CCC1 + hydroxyl radical ([OH])  89.7
C-S   O=[S](=O)O + [CH2]C1CCC1                    78.7
C-C   [CH2]S(=O)(=O)O + [CH]1CCC1                 94.5
O-H   [O]S(=O)(=O)CC1CCC1 + hydrogen atom ([H])   107.9
C-H   O=S(=O)(O)[CH]C1CCC1 + hydrogen atom ([H])  99.8
C-H   O=S(=O)(O)C[C]1CCC1 + hydrogen atom ([H])   97.4
C-H   O=S(=O)(O)CC1[CH]CC1 + hydrogen atom ([H])  100.8
C-H   O=S(=O)(O)CC1C[CH]C1 + hydrogen atom ([H])  100.6